Reaction energies (calculated, isolated molecules, 298.15 K, machine-learned potential, ±0.8 kcal/mol):

reaction	reaction enthalpy (kcal/mol)	Gibbs energy of reaction (kcal/mol)
FCC=Cc1cccc(-c2ccco2)c1 + [H][H] (hydrogen) ⇌ FCCCc1cccc(-c2ccco2)c1	-28.3	-18.9
FCC=Cc1cccc(-c2ccco2)c1 + BrBr (bromine) ⇌ FCC(Br)C(Br)c1cccc(-c2ccco2)c1	-25.5	-13.0